**Calculated conformers of C=C/C=C(\C(=O)CN)C1CC1 (gas phase, atoms numbered as in the SMILES, hydrogens last, ±0.004 eV)**

{"conformer": "1", "shape": "C1-C2-C3-C4 180°; C3-C4-C5-O6 -23°; C4-C5-C7-N8 -178°; C5-C7-N8-H18 54°; C3-C4-C9-C10 34°", "energy_above_the_lowest_ev": 0.000}
{"conformer": "2", "shape": "C1-C2-C3-C4 180°; C3-C4-C5-O6 20°; C4-C5-C7-N8 -174°; C5-C7-N8-H18 -19°; C3-C4-C9-C10 -105°; hydrogen bond N8-H···O6 2.14 Å", "energy_above_the_lowest_ev": 0.034}
{"conformer": "3", "shape": "C1-C2-C3-C4 179°; C3-C4-C5-O6 113°; C4-C5-C7-N8 179°; C5-C7-N8-H18 -64°; C3-C4-C9-C10 23°", "energy_above_the_lowest_ev": 0.067}
{"conformer": "4", "shape": "C1-C2-C3-C4 180°; C3-C4-C5-O6 35°; C4-C5-C7-N8 70°; C5-C7-N8-H18 -172°; C3-C4-C9-C10 22°", "energy_above_the_lowest_ev": 0.125}